Reaction enthalpies from bond strengths, computed (isolated molecules, 298.15 K, bond dissociation enthalpies in kJ/mol, ±3 kJ/mol):

CSc1cccc(OCOC(C)=O)c1 + O -> CO + CSc1cccc(OCOC=O)c1: ΔH 95 kJ/mol
  broken: C-C in CSc1cccc(OCOC(C)=O)c1 397, O-H in O 496
  formed: C-O in CO 384, C-H in CSc1cccc(OCOC=O)c1 414